# Conformers, computed (gas phase, atoms numbered as in the SMILES, hydrogens last, ±0.4 kJ/mol)

## COC(=O)[C@]12CCNC[C@@H]1O[C@@H](S(=O)(=O)c1cnccn1)CC2

conformer: shape | relative energy (kJ/mol)
- 1: C1-O2-C3-O4 -1°; O2-C3-C5-C6 -70°; O11-C12-S13-O14 -155°; C12-S13-C16-C17 -98°; C3 on C5 axial; C23 on C5 equatorial; O11 on C10 equatorial; C3 on C5 axial; C6 on C5 equatorial; C9 on C10 equatorial; S13 on C12 axial | 0.0
- 2: C1-O2-C3-O4 -1°; O2-C3-C5-C6 -72°; O11-C12-S13-O14 87°; C12-S13-C16-C17 -129°; C3 on C5 axial; C23 on C5 equatorial; O11 on C10 equatorial; C3 on C5 axial; C6 on C5 equatorial; C9 on C10 equatorial; S13 on C12 axial | 8.4
- 3: C1-O2-C3-O4 0°; O2-C3-C5-C6 -74°; O11-C12-S13-O14 110°; C12-S13-C16-C17 128°; C3 on C5 axial; C23 on C5 equatorial; O11 on C10 equatorial; C3 on C5 axial; C6 on C5 equatorial; C9 on C10 equatorial; S13 on C12 axial | 9.8
- 4: C1-O2-C3-O4 0°; O2-C3-C5-C6 -67°; O11-C12-S13-O14 -68°; C12-S13-C16-C17 -97° | 11.5

## COC(=O)[C@]12CCNCC[C@@H]1CCN2

- 1: C1-O2-C3-O4 2°; O2-C3-C5-C6 -26° | 0.0
- 2: C1-O2-C3-O4 1°; O2-C3-C5-C6 -151°; hydrogen bond N8-H···O4 2.25 Å | 3.5
- 3: C1-O2-C3-O4 -1°; O2-C3-C5-C6 45° | 5.4
- 4: C1-O2-C3-O4 3°; O2-C3-C5-C6 -30° | 5.7

## COC(=O)[C@]12CCO[C@H]1C2

- 1: C1-O2-C3-O4 -1°; O2-C3-C5-C6 0° | 0.0
- 2: C1-O2-C3-O4 0°; O2-C3-C5-C6 178° | 0.7
- 3: C1-O2-C3-O4 0°; O2-C3-C5-C6 177° | 6.4
- 4: C1-O2-C3-O4 0°; O2-C3-C5-C6 -3° | 7.0

## COC(=O)[C@]12CCO[C@H]1O[C@@H](C(=O)[C@]1(OC)C[C@H]1OC)C2

- 1: C1-O2-C3-O4 1°; O2-C3-C5-C6 51°; O10-C11-C12-O13 128°; C11-C12-C14-O15 -7°; C12-C14-O15-C16 100° | 0.0
- 2: C1-O2-C3-O4 0°; O2-C3-C5-C6 180°; O10-C11-C12-O13 21°; C11-C12-C14-O15 -12°; C12-C14-O15-C16 -101° | 5.1
- 3: C1-O2-C3-O4 1°; O2-C3-C5-C6 -179°; O10-C11-C12-O13 -129°; C11-C12-C14-O15 -7°; C12-C14-O15-C16 -94° | 5.3
- 4: C1-O2-C3-O4 0°; O2-C3-C5-C6 -37°; O10-C11-C12-O13 -129°; C11-C12-C14-O15 -15°; C12-C14-O15-C16 -89° | 7.5
- 5: C1-O2-C3-O4 0°; O2-C3-C5-C6 -178°; O10-C11-C12-O13 -128°; C11-C12-C14-O15 -4°; C12-C14-O15-C16 -98° | 9.6

## COC(=O)[C@]12CCSC[C@]1(CNc1ccn[nH]1)CCO2

- 1: C1-O2-C3-O4 1°; O2-C3-C5-C6 -45°; C9-C10-C11-N12 -178°; C10-C11-N12-C13 -179°; C11-N12-C13-C14 -8°; C3 on C5 axial; O20 on C5 equatorial; C11 on C10 axial; C18 on C10 equatorial; hydrogen bond N12-H···O20 2.07 Å | 0.0
- 2: C1-O2-C3-O4 1°; O2-C3-C5-C6 -44°; C9-C10-C11-N12 -179°; C10-C11-N12-C13 -176°; C11-N12-C13-C14 159°; C3 on C5 axial; O20 on C5 equatorial; C11 on C10 axial; C18 on C10 equatorial; hydrogen bond N12-H···O20 2.04 Å | 3.9
- 3: C1-O2-C3-O4 0°; O2-C3-C5-C6 51°; C9-C10-C11-N12 -63°; C10-C11-N12-C13 128°; C11-N12-C13-C14 143°; C3 on C5 axial; O20 on C5 equatorial; C11 on C10 axial; C18 on C10 equatorial | 4.9
- 4: C1-O2-C3-O4 2°; O2-C3-C5-C6 -44°; C9-C10-C11-N12 -60°; C10-C11-N12-C13 -146°; C11-N12-C13-C14 -126°; C3 on C5 axial; O20 on C5 equatorial; C11 on C10 axial; C18 on C10 equatorial | 7.6

## COC(=O)[C@]12CCSC[C@@]1(CNc1ccn[nH]1)CCO2

- 1: C1-O2-C3-O4 6°; O2-C3-C5-C6 -148°; C9-C10-C11-N12 161°; C10-C11-N12-C13 157°; C11-N12-C13-C14 105°; C3 on C5 equatorial; O20 on C5 axial; C11 on C10 axial; C18 on C10 equatorial; hydrogen bond N17-H···O4 2.02 Å | 0.0
- 2: C1-O2-C3-O4 0°; O2-C3-C5-C6 -144°; C9-C10-C11-N12 -70°; C10-C11-N12-C13 -160°; C11-N12-C13-C14 -103°; C3 on C5 equatorial; O20 on C5 axial; C11 on C10 axial; C18 on C10 equatorial; hydrogen bond N17-H···O4 2.09 Å | 5.4
- 3: C1-O2-C3-O4 4°; O2-C3-C5-C6 -142°; C9-C10-C11-N12 164°; C10-C11-N12-C13 -104°; C11-N12-C13-C14 19°; C3 on C5 equatorial; O20 on C5 axial; C11 on C10 axial; C18 on C10 equatorial | 6.7
- 4: C1-O2-C3-O4 -1°; O2-C3-C5-C6 39°; C9-C10-C11-N12 53°; C10-C11-N12-C13 167°; C11-N12-C13-C14 -2°; C3 on C5 equatorial; O20 on C5 axial; C11 on C10 axial; C18 on C10 equatorial | 12.4
- 5: C1-O2-C3-O4 0°; O2-C3-C5-C6 38°; C9-C10-C11-N12 56°; C10-C11-N12-C13 170°; C11-N12-C13-C14 163°; C3 on C5 equatorial; O20 on C5 axial; C11 on C10 axial; C18 on C10 equatorial | 17.9